# Isomers (computed, gas phase, 298.15 K)

## C6H8FNO3 (±0.5 kcal/mol)

isomer: enthalpy above the lowest of these (kcal/mol)
O=C(O)CCC(=O)/N=C\CF: 0.0
N#CCCOC(=O)OCCF: 6.6
O=C1CC[C@@H]([N+](=O)[O-])C[C@@H]1F: 61.7

## C14H13NS (±0.3 kcal/mol)

C(=C\[C@@H]1C[C@@H]1c1cccs1)/c1ccncc1: 0.0
C(=C\[C@@H]1C[C@H]1c1cccs1)/c1ccncc1: 0.3
C(=C/[C@@H]1C[C@H]1c1cccs1)/c1ccncc1: 1.2
C(=C/[C@@H]1C[C@@H]1c1cccs1)/c1ccncc1: 2.2

## C6H12N2 (±0.4 kcal/mol)

C[C@@H](C#N)CCCN: 0.0
C[C@@H](CC#N)N(C)C: 11.5
C[C@@H](C#N)CN(C)C: 11.5
C=C(C)C(=N)CCN: 14.6
C=CCC(=N)N(C)C: 20.7
C/N=N/CC1CCC1: 45.5
CN(C)CC#CCN: 50.6
CN(C)C#CCCN: 50.8

## C8H9N5OS (±0.7 kcal/mol)

CCOc1ncnc(Cc2ncsn2)n1: 0.0
Cn1ccnc1Cc1snnc1C(N)=O: 6.9
CSc1nccn1CC(=O)n1ccnn1: 34.0
c1cnnc(NCCOc2cnns2)c1: 63.8

## C7H10O3S (±0.2 kcal/mol)

COC(=O)/C=C/C=C/[S@@](C)=O: 0.0
COC(=O)/C=C\C=C\[S@@](C)=O: 2.7
COC(=O)/C=C/C=C\[S@@](C)=O: 3.1
COC(=O)/C=C\C=C/[S@@](C)=O: 3.9

## C11H18O2 (±0.2 kcal/mol)

CC(=O)[C@@]12CCCC[C@H]1CCCO2: 0.0
CC(=O)[C@@]12CCCC[C@@H]1CCCO2: 1.8

## C7H8OS3 (±0.5 kcal/mol)

O=C(Cc1cccs1)SCS: 0.0
O=C(CS)SCc1cccs1: 0.2
O=CCSSCc1cccs1: 5.8
S=C(Cc1cccs1)OCS: 12.5

## C6H10N2 (±0.18 kcal/mol)

C#C[C@@H]1N[C@H]1N(C)C: 0.0
C#C[C@@H]1N[C@@H]1N(C)C: 0.6